**Bond dissociation enthalpies (calculated, isolated molecules, 298.15 K, from a machine-learned potential, ±1.9 kJ/mol)**

**NCC(N)CO**

bond,radicals formed,bond dissociation enthalpy (kJ/mol)
O-H,NCC(N)C[O] + [H],444
N-H,[NH]C(CN)CO + [H],424
N-H,[NH]CC(N)CO + [H],416
C-O,[CH2]C(N)CN + [OH],405
C-H,NCC(N)[CH]O + [H],392
C-H,N[CH]C(N)CO + [H],389
C-H,NC[C](N)CO + [H],384
C-N,NC[CH]CO + [NH2],372
C-N,[NH2] + [CH2]C(N)CO,364
C-C,N[CH]CN + [CH2]O,341
C-C,[CH2]N + N[CH]CO,328

**NCC(N)COC(F)(F)F**

bond,radicals formed,bond dissociation enthalpy (kJ/mol)
C-F,NCC(N)CO[C](F)F + [F],537
C-O,NCC(N)C[O] + F[C](F)F,435
N-H,[NH]C(CN)COC(F)(F)F + [H],422
C-O,[CH2]C(N)CN + [O]C(F)(F)F,417
N-H,[NH]CC(N)COC(F)(F)F + [H],417
C-H,NCC(N)[CH]OC(F)(F)F + [H],416
C-H,N[CH]C(N)COC(F)(F)F + [H],387
C-H,NC[C](N)COC(F)(F)F + [H],378
C-N,NC[CH]COC(F)(F)F + [NH2],371
C-N,[NH2] + [CH2]C(N)COC(F)(F)F,364
C-C,N[CH]CN + [CH2]OC(F)(F)F,350
C-C,[CH2]N + N[CH]COC(F)(F)F,317

**NCC(N)C[N+](=O)[O-]**

bond,radicals formed,bond dissociation enthalpy (kJ/mol)
N-H,[NH]C(CN)C[N+](=O)[O-] + [H],425
N-H,[NH]CC(N)C[N+](=O)[O-] + [H],420
C-H,NCC(N)[CH][N+](=O)[O-] + [H],414
C-H,N[CH]C(N)C[N+](=O)[O-] + [H],389
C-N,[NH2] + [CH2]C(N)C[N+](=O)[O-],372
C-H,NC[C](N)C[N+](=O)[O-] + [H],372
C-N,NC[CH]C[N+](=O)[O-] + [NH2],365
C-C,N[CH]CN + [CH2][N+](=O)[O-],352
C-C,[CH2]N + N[CH]C[N+](=O)[O-],313
C-N,[CH2]C(N)CN + O=[N+][O-],264